Bond strengths of C=CCC(N)=O (computed, gas phase, 298.15 K, ±0.018 eV)

bond	radicals formed	bond dissociation enthalpy (eV)
C-C	allyl radical, [CH2]C=C + N[C]=O	3.115
C-H	C=C[CH]C(N)=O + hydrogen atom, [H]	3.536
C-C	vinyl radical, [CH]=C + [CH2]C(N)=O	4.180
C-N	C=CC[C]=O + amino radical, [NH2]	4.255
C-H	C=[C]CC(N)=O + hydrogen atom, [H]	4.646
C-H	[CH]=CCC(N)=O + hydrogen atom, [H]	4.806
N-H	C=CCC([NH])=O + hydrogen atom, [H]	4.874